**Calculated bond dissociation enthalpy by substituent (gas phase, 298.15 K, ±2 kJ/mol)**

substituent: molecule | product | bond dissociation enthalpy (kJ/mol)
ethynyl: C#CCC(Cl)P(C)C | C#C[CH]C(Cl)P(C)C + [H] | 368.8
amino: CP(C)C(Cl)CN | CP(C)C(Cl)[CH]N + [H] | 373.1
trifluoromethoxy: CP(C)C(Cl)COC(F)(F)F | CP(C)C(Cl)[CH]OC(F)(F)F + [H] | 407.4
methyl: CCC(Cl)P(C)C | C[CH]C(Cl)P(C)C + [H] | 408.5
methylsulfonyl: CP(C)C(Cl)CS(C)(=O)=O | CP(C)C(Cl)[CH]S(C)(=O)=O + [H] | 414.8
propargyl: C#CCCC(Cl)P(C)C | C#CC[CH]C(Cl)P(C)C + [H] | 415.8
H: CC(Cl)P(C)C | [CH2]C(Cl)P(C)C + [H] | 424.5